Electron affinities of radicals, calculated (gas phase, 298.15 K, from a machine-learned potential, ±0.5 kcal/mol)

radical: anion; electron affinity (kcal/mol)
C=C[C](C#N)NC=CC: C=C[C-](C#N)NC=CC; 34.5
[NH]Cc1cccc(C(=O)NCC(=O)O)c1: [NH-]Cc1cccc(C(=O)NCC(=O)O)c1; 36.5
C=CC(C#N)[N]C=CC: C=CC(C#N)[N-]C=CC; 39.9
NCc1cccc(C(=O)N[CH]C(=O)O)c1: NCc1cccc(C(=O)N[CH-]C(=O)O)c1; 44.4
N#C[C]1CC(=O)N(S)C1: N#C[C-]1CC(=O)N(S)C1; 44.7
NC(=O)[CH]C=CCF: NC(=O)[CH-]C=CCF; 44.8
[CH2]C(=O)OCC(=O)C=CCO: [CH2-]C(=O)OCC(=O)C=CCO; 51.4
C=CNC(=O)[N]P(C)C: C=CNC(=O)[N-]P(C)C; 57.6
N#CC1[CH]C(=O)N(S)C1: N#CC1[CH-]C(=O)N(S)C1; 58.0
C=C[N]C(=O)NP(C)C: C=C[N-]C(=O)NP(C)C; 58.1
N#CC1CC(=O)N([S])C1: N#CC1CC(=O)N([S-])C1; 58.1
CC(=O)O[CH]C(=O)C=CCO: CC(=O)O[CH-]C(=O)C=CCO; 58.3
CC(=O)OCC(=O)C=CC[O]: CC(=O)OCC(=O)C=CC[O-]; 58.4
O=C(CC(=O)[C]1CC1)B(O)O: O=C(CC(=O)[C-]1CC1)B(O)O; 65.1
[NH]C(=O)CC=CCF: [NH-]C(=O)CC=CCF; 72.1
[O]B(O)C(=O)CC(=O)C1CC1: O=C(CC(=O)C1CC1)B([O-])O; 80.1
O=C([CH]C(=O)C1CC1)B(O)O: O=C([CH-]C(=O)C1CC1)B(O)O; 80.2
NCc1cccc(C(=O)[N]CC(=O)O)c1: NCc1cccc(C(=O)[N-]CC(=O)O)c1; 89.4
NCc1cccc(C(=O)NCC([O])=O)c1: NCc1cccc(C(=O)NCC(=O)[O-])c1; 95.8